Isomers, calculated (gas phase, 298.15 K)

**C5H9NO2S (±0.4 kcal/mol)**

isomer                      relative enthalpy (kcal/mol)
O=[N+]([O-])[C@@H]1CCCCS1   72.7
O=[N+]([O-])[C@@H]1CCCSC1   70.8
O/N=C/[C@@H]1CC[C@H](S)O1   61.3
O=CON[C@@H]1CCSC1           49.3
C1NC[C@@H]2OCS[C@@H]2O1     37.5
CSN(C(=O)O)C1CC1            31.5
O=C(O)N(S)C1CCC1            27.8
CC(=O)NCO[C@@H]1CS1         27.5
CS[C@@H]1CN(C=O)CO1         27.5
O[C@@H]1C[C@H]2SCN[C@H]2O1  20.5
O=C(O)[C@@H]1CNCSC1         6.0
NC(=O)[C@@H]1SCC[C@H]1O     0.0

**C10H10FNO (±0.2 kcal/mol)**

isomer                   relative enthalpy (kcal/mol)
NC(=O)C/C=C\c1ccc(F)cc1  1.8
NC(=O)C/C=C/c1ccc(F)cc1  0.0

**C7H8BrNO3 (±0.5 kcal/mol)**

isomer                             relative enthalpy (kcal/mol)
O=[N+]([O-])[C@@H](Br)CCc1ccco1    100.2
O=[N+]([O-])CC[C@@H](Br)c1ccco1    96.9
CC(=O)C[C@@H]1C(=O)NC(=O)[C@H]1Br  0.0

**C16H26BO4PS (±0.3 kcal/mol)**

isomer                                                      relative enthalpy (kcal/mol)
CC[P@@](CCOc1ccccc1)[C@@H]1[C@H](OC)[C@@H](SC)[C@H]1B(O)O   5.0
CC[P@@](CCOc1ccccc1)[C@@H]1[C@H](OC)[C@H](SC)[C@@H]1B(O)O   4.2
CC[P@@](CCOc1ccccc1)[C@@H]1[C@@H](OC)[C@@H](SC)[C@H]1B(O)O  2.8
CC[P@@](CCOc1ccccc1)[C@@H]1[C@@H](OC)[C@H](SC)[C@H]1B(O)O   0.0

**C10H16N4 (±0.2 kcal/mol)**

isomer                                  relative enthalpy (kcal/mol)
Cc1ncc(/N=C\[C@@H]2C[C@H]2N(C)C)[nH]1   2.0
Cc1ncc(/N=C\[C@@H]2C[C@@H]2N(C)C)[nH]1  1.4
Cc1ncc(/N=C/[C@@H]2C[C@H]2N(C)C)[nH]1   0.1
Cc1ncc(/N=C/[C@@H]2C[C@@H]2N(C)C)[nH]1  0.0

**C9H15NO (±0.5 kcal/mol)**

isomer                  relative enthalpy (kcal/mol)
CC(C)c1cocc1N(C)C       28.3
CC(C)c1cc(C(C)C)on1     24.9
CC(C)c1ccc(N(C)C)o1     21.0
CC(C)(C)c1cocc1CN       17.0
COc1ccc(C(C)(C)C)[nH]1  13.4
CC(C)(C)c1ccc(CN)o1     10.5
CC(C)(C)c1ccc(CO)[nH]1  3.5
CCc1nc(C(C)(C)C)co1     0.0

**C6H9BO4 (±0.2 kcal/mol)**

isomer                   relative enthalpy (kcal/mol)
O=C(O)/C=C(/B(O)O)C1CC1  4.2
O=C(O)/C=C(\B(O)O)C1CC1  0.0

**C9H9ClO3 (±0.2 kcal/mol)**

isomer                         relative enthalpy (kcal/mol)
O=C(/C=C\[C@@H](O)c1ccco1)CCl  1.0
O=C(/C=C/[C@@H](O)c1ccco1)CCl  0.0